Deprotonation enthalpies (computed, gas phase, 298.15 K, ±2 kJ/mol)

CS(=O)(=O)C(=C=O)Cc1ccc(Cl)cc1

| ion formed | atom | deprotonation enthalpy (kJ/mol) |
| --- | --- | --- |
| [CH2-]S(=O)(=O)C(=C=O)Cc1ccc(Cl)cc1 | C | 1493 |

CS(=O)(=O)C(=C=O)Cc1ccc([N+](=O)[O-])cc1

| ion formed | atom | deprotonation enthalpy (kJ/mol) |
| --- | --- | --- |
| [CH2-]S(=O)(=O)C(=C=O)Cc1ccc([N+](=O)[O-])cc1 | C | 1477 |

CS(=O)(=O)CC(=C=O)OC(F)(F)F

| ion formed | atom | deprotonation enthalpy (kJ/mol) |
| --- | --- | --- |
| CS(=O)(=O)[CH-]C(=C=O)OC(F)(F)F | C | 1418 |
| [CH2-]S(=O)(=O)CC(=C=O)OC(F)(F)F | C | 1502 |

CS(=O)CC(=C=O)S(C)=O

| ion formed | atom | deprotonation enthalpy (kJ/mol) |
| --- | --- | --- |
| CS(=O)[CH-]C(=C=O)S(C)=O | C | 1481 |
| [CH2-]S(=O)CC(=C=O)S(C)=O | C | 1521 |